Calculated enthalpies of homolysis (gas phase, 298.15 K, some bonds left out, ±1.8 kJ/mol):

CSN1CC1C(C)=O

| bond | radicals formed | enthalpy of homolysis (kJ/mol) |
| --- | --- | --- |
| C-H | CSN1[CH]C1C(C)=O + [H] | 429 |
| C-H | CSN1C[C]1C(C)=O + [H] | 409 |
| C-H | [CH2]C(=O)C1CN1SC + [H] | 401 |
| C-H | [CH2]SN1CC1C(C)=O + [H] | 395 |
| C-C | CSN1[CH]C1 + C[C]=O | 369 |
| C-C | CSN1CC1[C]=O + [CH3] | 362 |
| C-S | [CH3] + CC(=O)C1CN1[S] | 281 |
| N-S | C[S] + CC(=O)C1C[N]1 | 245 |

CSN1CC1S

| bond | radicals formed | enthalpy of homolysis (kJ/mol) |
| --- | --- | --- |
| C-H | CSN1[CH]C1S + [H] | 428 |
| C-H | CSN1C[C]1S + [H] | 406 |
| C-H | [CH2]SN1CC1S + [H] | 392 |
| S-H | CSN1CC1[S] + [H] | 346 |
| C-S | CSN1[CH]C1 + [SH] | 326 |
| C-S | [CH3] + [S]N1CC1S | 271 |
| N-S | C[S] + SC1C[N]1 | 242 |

C[Si](C)(C)N1CC1

| bond | radicals formed | enthalpy of homolysis (kJ/mol) |
| --- | --- | --- |
| C-H | C[Si](C)(C)N1[CH]C1 + [H] | 427 |
| C-H | [CH2][Si](C)(C)N1CC1 + [H] | 425 |
| N-Si | C[Si](C)C + C1C[N]1 | 407 |
| C-Si | [CH3] + C[Si](C)N1CC1 | 384 |

ClCN1CC1

| bond | radicals formed | enthalpy of homolysis (kJ/mol) |
| --- | --- | --- |
| C-H | ClCN1[CH]C1 + [H] | 441 |
| C-H | Cl[CH]N1CC1 + [H] | 403 |
| C-Cl | [Cl] + [CH2]N1CC1 | 347 |
| C-N | [CH2]Cl + C1C[N]1 | 336 |

FC(F)(F)N1CC1

| bond | radicals formed | enthalpy of homolysis (kJ/mol) |
| --- | --- | --- |
| C-F | [F] + F[C](F)N1CC1 | 526 |
| C-H | FC(F)(F)N1[CH]C1 + [H] | 448 |
| C-N | F[C](F)F + C1C[N]1 | 394 |

FC(F)(F)ON1CC1

| bond | radicals formed | enthalpy of homolysis (kJ/mol) |
| --- | --- | --- |
| C-F | [F] + F[C](F)ON1CC1 | 537 |
| C-H | FC(F)(F)ON1[CH]C1 + [H] | 443 |
| C-O | F[C](F)F + [O]N1CC1 | 353 |
| N-O | [O]C(F)(F)F + C1C[N]1 | 262 |

FCC1CN1Br

| bond | radicals formed | enthalpy of homolysis (kJ/mol) |
| --- | --- | --- |
| C-F | [F] + [CH2]C1CN1Br | 455 |
| C-H | F[CH]C1CN1Br + [H] | 407 |
| Br-N | FCC1C[N]1 + [Br] | 194 |